# Isomers (calculated, isolated molecules, 298.15 K, ±1.2 kJ/mol)

## C9H19NO

{"isomer": "C[C@H]([C@@H]1CCCOC1)N(C)C", "delta_h_relative_to_the_lowest_isomer_listed_kj_per_mol": 1}
{"isomer": "C[C@H]([C@H]1CCCOC1)N(C)C", "delta_h_relative_to_the_lowest_isomer_listed_kj_per_mol": 0}

## C6H7NO6S

{"isomer": "CS(=O)(=O)[C@H]1C(=O)NC(=O)[C@H]1C(=O)O", "delta_h_relative_to_the_lowest_isomer_listed_kj_per_mol": 18}
{"isomer": "CS(=O)(=O)[C@H]1C(=O)NC(=O)[C@@H]1C(=O)O", "delta_h_relative_to_the_lowest_isomer_listed_kj_per_mol": 0}

## C14H21N5O4S

{"isomer": "NS(=O)(=O)c1cccc(NC(=O)N[C@H]2CNCC[C@H]3OCN[C@@H]32)c1", "delta_h_relative_to_the_lowest_isomer_listed_kj_per_mol": 4}
{"isomer": "NS(=O)(=O)c1cccc(NC(=O)N[C@H]2CNCC[C@H]3OCN[C@H]32)c1", "delta_h_relative_to_the_lowest_isomer_listed_kj_per_mol": 0}
{"isomer": "NS(=O)(=O)c1cccc(NC(=O)N[C@H]2CNCC[C@@H]3OCN[C@@H]23)c1", "delta_h_relative_to_the_lowest_isomer_listed_kj_per_mol": 0}
{"isomer": "NS(=O)(=O)c1cccc(NC(=O)N[C@H]2CNCC[C@@H]3OCN[C@H]23)c1", "delta_h_relative_to_the_lowest_isomer_listed_kj_per_mol": 17}

## C15H24ClFN2O3S

{"isomer": "C/C(F)=C(/Cl)[C@H]1CCN[C@H]2SCN(C)C[C@]21CO[C@H]1COCO1", "delta_h_relative_to_the_lowest_isomer_listed_kj_per_mol": 9}
{"isomer": "C/C(F)=C(/Cl)[C@H]1CCN[C@H]2SCN(C)C[C@@]21CO[C@H]1COCO1", "delta_h_relative_to_the_lowest_isomer_listed_kj_per_mol": 0}
{"isomer": "C/C(F)=C(/Cl)[C@H]1CCN[C@@H]2SCN(C)C[C@@]21CO[C@H]1COCO1", "delta_h_relative_to_the_lowest_isomer_listed_kj_per_mol": 19}
{"isomer": "C/C(F)=C(\\Cl)[C@H]1CCN[C@H]2SCN(C)C[C@]21CO[C@H]1COCO1", "delta_h_relative_to_the_lowest_isomer_listed_kj_per_mol": 11}